**Computed conformers (gas phase, atoms numbered as in the SMILES, hydrogens last, ±0.4 kJ/mol)**

CO[C@H]1C[C@@](OC)(C(F)F)C[C@H]2NCS[C@H]2N1:

conformer,shape,energy above the lowest (kJ/mol)
1,C1-O2-C3-C4 161°; C4-C5-O6-C7 50°; C4-C5-C8-F9 66°,0.0
2,C1-O2-C3-C4 78°; C4-C5-O6-C7 178°; C4-C5-C8-F9 177°,4.4
3,C1-O2-C3-C4 78°; C4-C5-O6-C7 170°; C4-C5-C8-F9 60°,4.7
4,C1-O2-C3-C4 -58°; C4-C5-O6-C7 62°; C4-C5-C8-F9 -50°,7.9
5,C1-O2-C3-C4 171°; C4-C5-O6-C7 71°; C4-C5-C8-F9 -46°,22.9

CSC/C=N/CN:

conformer,shape,energy above the lowest (kJ/mol)
1,C1-S2-C3-C4 69°; S2-C3-C4-N5 -109°; C4-N5-C6-N7 -123°; N5-C6-N7-H16 -55°,0.0
2,C1-S2-C3-C4 -70°; S2-C3-C4-N5 108°; C4-N5-C6-N7 -124°; N5-C6-N7-H16 -56°,0.1
3,C1-S2-C3-C4 -67°; S2-C3-C4-N5 108°; C4-N5-C6-N7 119°; N5-C6-N7-H16 60°,7.6

CN(C#Cc1nc(S)nc2cnnc(F)c12)c1ccnnn1:

conformer,shape,energy above the lowest (kJ/mol)
1,N6-C7-S8-H26 -180°; C1-N2-C17-C18 179°,0.0
2,N6-C7-S8-H26 180°; C1-N2-C17-C18 -179°,0.9
3,N6-C7-S8-H26 0°; C1-N2-C17-C18 179°,1.0
4,N6-C7-S8-H26 0°; C1-N2-C17-C18 180°,2.5

c1ccc(OCc2ccoc2)cc1:

conformer,shape,energy above the lowest (kJ/mol)
1,C3-C4-O5-C6 180°; C4-O5-C6-C7 179°; O5-C6-C7-C8 -65°,0.0
2,C3-C4-O5-C6 178°; C4-O5-C6-C7 -73°; O5-C6-C7-C8 -44°,1.2
3,C3-C4-O5-C6 2°; C4-O5-C6-C7 -77°; O5-C6-C7-C8 167°,1.3